# Computed reaction energies (gas phase, 298.15 K, machine-learned potential, ±0.6 kcal/mol)

| reaction | type | reaction enthalpy (kcal/mol) | ΔG (kcal/mol) |
| --- | --- | --- | --- |
| CC(C)C=Cc1ccco1 + C=CC=C -> CC(C)C1CC=CCC1c1ccco1 | Diels-Alder reaction with 1,3-butadiene | -35.1 | -19.8 |
| CC(C)C=Cc1ccco1 + C -> C=Cc1ccco1 + CC(C)C | exchange of groups with methane | 4.9 | 3.9 |
| CC(C)C=Cc1ccco1 + ClCl -> CC(C=Cc1ccco1)CCl + Cl | chlorination of a saturated carbon | -28.7 | -28.2 |
| CC(C)C=Cc1ccco1 + Br -> CC(C)CC(Br)c1ccco1 | addition of hydrogen bromide to the C=C bond | -12.9 | -2.0 |
| CC=CB(O)O + Br -> CCC(Br)B(O)O | addition of hydrogen bromide to the C=C bond | -15.3 | -4.1 |
| CC=CB(O)O + C=CC=C -> CC1CC=CCC1B(O)O | Diels-Alder reaction with 1,3-butadiene | -34.6 | -19.6 |
| CC=CB(O)O + Cl -> CC(Cl)CB(O)O | addition of hydrogen chloride to the C=C bond | -14.0 | -3.1 |
| CC=CB(O)O + ClCl -> OB(O)C=CCCl + Cl | chlorination of a saturated carbon | -26.8 | -26.3 |